**Conformers, computed (gas phase, atoms numbered as in the SMILES, hydrogens last, ±0.1 kcal/mol)**

C=C/C=C\CCO:

conformer,shape,relative energy (kcal/mol)
1,C1-C2-C3-C4 179°; C3-C4-C5-C6 99°; C4-C5-C6-O7 -64°; C5-C6-O7-H17 54°,0.00
2,C1-C2-C3-C4 180°; C3-C4-C5-C6 -97°; C4-C5-C6-O7 -59°; C5-C6-O7-H17 68°,1.54
3,C1-C2-C3-C4 -180°; C3-C4-C5-C6 -109°; C4-C5-C6-O7 -174°; C5-C6-O7-H17 -65°,1.72
4,C1-C2-C3-C4 179°; C3-C4-C5-C6 107°; C4-C5-C6-O7 179°; C5-C6-O7-H17 -64°,1.72
5,C1-C2-C3-C4 177°; C3-C4-C5-C6 105°; C4-C5-C6-O7 -69°; C5-C6-O7-H17 173°,2.15

C=C/C=C/CCl:

conformer,shape,relative energy (kcal/mol)
1,C1-C2-C3-C4 -179°; C3-C4-C5-Cl6 119°,0.00
2,C1-C2-C3-C4 180°; C3-C4-C5-Cl6 0°,0.75
3,C1-C2-C3-C4 -35°; C3-C4-C5-Cl6 116°,2.94
4,C1-C2-C3-C4 36°; C3-C4-C5-Cl6 2°,3.69

C=C/C=C/Cc1ccccc1:

conformer,shape,relative energy (kcal/mol)
1,C1-C2-C3-C4 -180°; C3-C4-C5-C6 0°; C4-C5-C6-C7 89°,0.00
2,C1-C2-C3-C4 -180°; C3-C4-C5-C6 119°; C4-C5-C6-C7 -56°,0.08
3,C1-C2-C3-C4 -179°; C3-C4-C5-C6 -119°; C4-C5-C6-C7 87°,0.34
4,C1-C2-C3-C4 -36°; C3-C4-C5-C6 -1°; C4-C5-C6-C7 89°,3.06
5,C1-C2-C3-C4 36°; C3-C4-C5-C6 -118°; C4-C5-C6-C7 79°,3.30

C=C/C=C\Cc1ccccc1:

conformer,shape,relative energy (kcal/mol)
1,C1-C2-C3-C4 -179°; C3-C4-C5-C6 109°; C4-C5-C6-C7 124°,0.00
2,C1-C2-C3-C4 -180°; C3-C4-C5-C6 118°; C4-C5-C6-C7 124°,0.03
3,C1-C2-C3-C4 -178°; C3-C4-C5-C6 -75°; C4-C5-C6-C7 -41°,1.37
4,C1-C2-C3-C4 -179°; C3-C4-C5-C6 -25°; C4-C5-C6-C7 116°,2.06